**Heats of reaction, calculated (gas phase, 298.15 K, machine-learned potential, ±0.7 kcal/mol)**

{"reaction": "CC(C)c1ccnc(C(=O)O)c1 + chlorine (ClCl) ⇌ CC(C)c1cc(C(=O)O)ncc1Cl + hydrogen chloride (Cl)", "type": "chlorination of the aromatic ring", "heat_of_reaction_kcal_per_mol": -27.6, "gibbs_energy_of_reaction_kcal_per_mol": -27.0}
{"reaction": "Cc1ccc(N)cc1 + chlorine (ClCl) ⇌ Nc1ccc(CCl)cc1 + hydrogen chloride (Cl)", "type": "chlorination of a saturated carbon", "heat_of_reaction_kcal_per_mol": -28.2, "gibbs_energy_of_reaction_kcal_per_mol": -27.3}
{"reaction": "COP(=O)(CC(O)COC(C)=O)OC + chlorine (ClCl) ⇌ COP(=O)(OC)C(Cl)C(O)COC(C)=O + hydrogen chloride (Cl)", "type": "chlorination of a saturated carbon", "heat_of_reaction_kcal_per_mol": -21.7, "gibbs_energy_of_reaction_kcal_per_mol": -21.1}
{"reaction": "COc1csc(C(=O)O)n1 ⇌ COc1cscn1 + carbon dioxide (O=C=O)", "type": "loss of carbon dioxide", "heat_of_reaction_kcal_per_mol": -5.5, "gibbs_energy_of_reaction_kcal_per_mol": -16.3}
{"reaction": "CC(=O)N1C=CC=CC1 + hydrogen ([H][H]) ⇌ CC(=O)N1CC=CCC1", "type": "hydrogenation of the C=C bond", "heat_of_reaction_kcal_per_mol": -22.0, "gibbs_energy_of_reaction_kcal_per_mol": -13.1}
{"reaction": "COC(CC(F)(F)F)=NCC(F)(F)F + methane (C) ⇌ CCC(=NCC(F)(F)F)OC + fluoroform (FC(F)F)", "type": "exchange of groups with methane", "heat_of_reaction_kcal_per_mol": 6.3, "gibbs_energy_of_reaction_kcal_per_mol": 4.1}
{"reaction": "OB(O)c1ccc(CF)cc1 + methane (C) ⇌ fluoromethane (CF) + Cc1ccc(B(O)O)cc1", "type": "exchange of groups with methane", "heat_of_reaction_kcal_per_mol": 3.5, "gibbs_energy_of_reaction_kcal_per_mol": 1.9}
{"reaction": "COOCOC(C)=O + chlorine (ClCl) ⇌ COOCOC(=O)CCl + hydrogen chloride (Cl)", "type": "chlorination of a saturated carbon", "heat_of_reaction_kcal_per_mol": -22.9, "gibbs_energy_of_reaction_kcal_per_mol": -21.9}
{"reaction": "CC(C)(C)c1cc(N)nc(C=O)n1 + methylamine (CN) ⇌ CN=Cc1nc(N)cc(C(C)(C)C)n1 + water (O)", "type": "imine formation with methylamine", "heat_of_reaction_kcal_per_mol": -6.1, "gibbs_energy_of_reaction_kcal_per_mol": -4.7}
{"reaction": "O=C(O)n1c(F)nc(CCO)c1Cc1nnon1 + chlorine (ClCl) ⇌ O=C(O)n1c(F)nc(CCO)c1C(Cl)c1nnon1 + hydrogen chloride (Cl)", "type": "chlorination of a saturated carbon", "heat_of_reaction_kcal_per_mol": -22.0, "gibbs_energy_of_reaction_kcal_per_mol": -21.2}
{"reaction": "OCCCC=Cc1ccco1 + water (O) ⇌ OCCCC(O)Cc1ccco1", "type": "addition of water to the C=C bond", "heat_of_reaction_kcal_per_mol": -8.7, "gibbs_energy_of_reaction_kcal_per_mol": 2.8}